Bond lengths and angles (calculated, gas phase, atoms numbered as in the SMILES, hydrogens last)

CO[C@H]1C[C@@](S)(C(F)F)CO1

bond: length (Å)
- C1-O2: 1.419
- O2-C3: 1.402
- C3-C4: 1.515
- C4-C5: 1.540
- C5-S6: 1.814
- C5-C7: 1.518
- C7-F8: 1.352
- C7-F9: 1.363
- C5-C10: 1.548
- C10-O11: 1.424
- O11-C3: 1.405
- C1-H12: 1.089
- C1-H13: 1.093
- C1-H14: 1.085
- C3-H15: 1.092
- C4-H16: 1.088
- C4-H17: 1.087
- S6-H18: 1.338
- C7-H19: 1.090
- C10-H20: 1.093
- C10-H21: 1.085

angle: value (degrees)
- C1-O2-C3: 112.4
- O2-C3-C4: 107.7
- O2-C3-O11: 112.2
- C4-C3-O11: 104.8
- C3-C4-C5: 102.9
- C4-C5-S6: 108.5
- C4-C5-C7: 110.2
- C4-C5-C10: 103.2
- S6-C5-C7: 111.5
- S6-C5-C10: 113.9
- C7-C5-C10: 109.3
- C5-C7-F8: 111.8
- C5-C7-F9: 109.9
- F8-C7-F9: 107.1

CO[C@@H]1C[C@](S)(/N=C(/C)[C@]2(Br)C[C@H]2O)C1

bond: length (Å)
- C1-O2: 1.411
- O2-C3: 1.400
- C3-C4: 1.529
- C4-C5: 1.558
- C5-S6: 1.822
- C5-N7: 1.441
- N7=C8: 1.274
- C8-C9: 1.502
- C8-C10: 1.502
- C10-Br11: 1.930
- C10-C12: 1.513
- C12-C13: 1.502
- C13-O14: 1.385
- C5-C15: 1.544
- C15-C3: 1.544
- C13-C10: 1.503
- C1-H16: 1.086
- C1-H17: 1.094
- C1-H18: 1.094
- C3-H19: 1.094
- C4-H20: 1.089
- C4-H21: 1.086
- S6-H22: 1.339
- C9-H23: 1.085
- C9-H24: 1.090
- C9-H25: 1.091
- C12-H26: 1.080
- C12-H27: 1.081
- C13-H28: 1.080
- O14-H29: 0.964
- C15-H30: 1.087
- C15-H31: 1.091

angle: value (degrees)
- C1-O2-C3: 111.4
- O2-C3-C4: 113.6
- O2-C3-C15: 117.9
- C4-C3-C15: 89.2
- C3-C4-C5: 88.2
- C4-C5-S6: 108.8
- C4-C5-N7: 124.9
- C4-C5-C15: 88.1
- S6-C5-N7: 109.1
- S6-C5-C15: 111.7
- N7-C5-C15: 112.7
- C5-N7-C8: 125.3
- N7-C8-C9: 117.9
- N7-C8-C10: 127.9

CO[C@@H]1C[C@](S)(/N=C(/C)[C@]2(Br)C[C@@H]2O)C1

bond: length (Å)
- C1-O2: 1.411
- O2-C3: 1.400
- C3-C4: 1.543
- C4-C5: 1.545
- C5-S6: 1.823
- C5-N7: 1.440
- N7=C8: 1.274
- C8-C9: 1.500
- C8-C10: 1.503
- C10-Br11: 1.927
- C10-C12: 1.500
- C12-C13: 1.500
- C13-O14: 1.395
- C5-C15: 1.559
- C15-C3: 1.529
- C13-C10: 1.502
- C1-H16: 1.094
- C1-H17: 1.094
- C1-H18: 1.086
- C3-H19: 1.094
- C4-H20: 1.091
- C4-H21: 1.087
- S6-H22: 1.339
- C9-H23: 1.089
- C9-H24: 1.090
- C9-H25: 1.085
- C12-H26: 1.081
- C12-H27: 1.079
- C13-H28: 1.082
- O14-H29: 0.959
- C15-H30: 1.087
- C15-H31: 1.089

angle: value (degrees)
- C1-O2-C3: 111.5
- O2-C3-C4: 118.0
- O2-C3-C15: 113.6
- C4-C3-C15: 89.1
- C3-C4-C5: 88.4
- C4-C5-S6: 111.7
- C4-C5-N7: 112.3
- C4-C5-C15: 88.0
- S6-C5-N7: 109.5
- S6-C5-C15: 108.6
- N7-C5-C15: 125.0
- C5-N7-C8: 125.7
- N7-C8-C9: 118.1
- N7-C8-C10: 127.7

CO[C@@H]1C[C@@](S)(OCc2cc(C#N)n([C@H](O)C(=O)NC=O)c2)C1

bond: length (Å)
- C1-O2: 1.413
- O2-C3: 1.396
- C3-C4: 1.533
- C4-C5: 1.539
- C5-S6: 1.816
- C5-O7: 1.410
- O7-C8: 1.423
- C8-C9: 1.496
- C9:C10: 1.414
- C10:C11: 1.379
- C11-C12: 1.415
- C12#N13: 1.161
- C11:N14: 1.379
- N14-C15: 1.459
- C15-O16: 1.376
- C15-C17: 1.540
- C17=O18: 1.213
- C17-N19: 1.368
- N19-C20: 1.395
- C20=O21: 1.201
- N14:C22: 1.366
- C5-C23: 1.549
- C23-C3: 1.548
- C22:C9: 1.378
- C1-H24: 1.085
- C1-H25: 1.095
- C1-H26: 1.094
- C3-H27: 1.095
- C4-H28: 1.087
- C4-H29: 1.086
- S6-H30: 1.339
- C8-H31: 1.089
- C8-H32: 1.092
- C10-H33: 1.076
- C15-H34: 1.092
- O16-H35: 0.970
- N19-H36: 1.012
- C20-H37: 1.093
- C22-H38: 1.076
- C23-H39: 1.090
- C23-H40: 1.086

angle: value (degrees)
- C1-O2-C3: 111.3
- O2-C3-C4: 114.6
- O2-C3-C23: 118.0
- C4-C3-C23: 88.8
- C3-C4-C5: 87.9
- C4-C5-S6: 119.4
- C4-C5-O7: 106.6
- C4-C5-C23: 88.6
- S6-C5-O7: 112.2
- S6-C5-C23: 113.4
- O7-C5-C23: 114.7
- C5-O7-C8: 116.3
- O7-C8-C9: 110.9
- C8-C9-C10: 125.6

CO[C@H]1C[C@H](C(C)(C)CNO)[C@H](S)C1

bond: length (Å)
- C1-O2: 1.409
- O2-C3: 1.418
- C3-C4: 1.545
- C4-C5: 1.534
- C5-C6: 1.543
- C6-C7: 1.530
- C6-C8: 1.533
- C6-C9: 1.533
- C9-N10: 1.460
- N10-O11: 1.442
- C5-C12: 1.538
- C12-S13: 1.831
- C12-C14: 1.526
- C14-C3: 1.533
- C1-H15: 1.094
- C1-H16: 1.094
- C1-H17: 1.086
- C3-H18: 1.094
- C4-H19: 1.089
- C4-H20: 1.089
- C5-H21: 1.095
- C7-H22: 1.089
- C7-H23: 1.091
- C7-H24: 1.088
- C8-H25: 1.091
- C8-H26: 1.091
- C8-H27: 1.090
- C9-H28: 1.090
- C9-H29: 1.096
- N10-H30: 1.014
- O11-H31: 0.959
- C12-H32: 1.087
- S13-H33: 1.338
- C14-H34: 1.088
- C14-H35: 1.092

angle: value (degrees)
- C1-O2-C3: 112.3
- O2-C3-C4: 113.4
- O2-C3-C14: 107.7
- C4-C3-C14: 105.6
- C3-C4-C5: 104.8
- C4-C5-C6: 117.3
- C4-C5-C12: 103.1
- C6-C5-C12: 120.3
- C5-C6-C7: 114.2
- C5-C6-C8: 108.0
- C5-C6-C9: 110.2
- C7-C6-C8: 107.5
- C7-C6-C9: 107.0
- C8-C6-C9: 110.0

CO[C@H]1C[C@@H](S)[C@H](C(C)(C)CNO)C1

bond: length (Å)
- C1-O2: 1.410
- O2-C3: 1.422
- C3-C4: 1.517
- C4-C5: 1.539
- C5-S6: 1.820
- C5-C7: 1.556
- C7-C8: 1.544
- C8-C9: 1.531
- C8-C10: 1.529
- C8-C11: 1.535
- C11-N12: 1.459
- N12-O13: 1.442
- C7-C14: 1.540
- C14-C3: 1.525
- C1-H15: 1.086
- C1-H16: 1.093
- C1-H17: 1.094
- C3-H18: 1.095
- C4-H19: 1.092
- C4-H20: 1.087
- C5-H21: 1.089
- S6-H22: 1.339
- C7-H23: 1.092
- C9-H24: 1.091
- C9-H25: 1.091
- C9-H26: 1.089
- C10-H27: 1.088
- C10-H28: 1.090
- C10-H29: 1.090
- C11-H30: 1.090
- C11-H31: 1.097
- N12-H32: 1.014
- O13-H33: 0.959
- C14-H34: 1.089
- C14-H35: 1.092

angle: value (degrees)
- C1-O2-C3: 113.1
- O2-C3-C4: 107.4
- O2-C3-C14: 112.2
- C4-C3-C14: 102.3
- C3-C4-C5: 104.6
- C4-C5-S6: 113.3
- C4-C5-C7: 105.6
- S6-C5-C7: 113.7
- C5-C7-C8: 114.9
- C5-C7-C14: 105.0
- C8-C7-C14: 115.0
- C7-C8-C9: 108.9
- C7-C8-C10: 112.7
- C7-C8-C11: 106.8